Calculated bond lengths and angles (gas phase, atoms numbered as in the SMILES, hydrogens last)

COC(=O)[C@@H](C)CO:

{"bond": "C1-O2", "length_angstrom": 1.433}
{"bond": "O2-C3", "length_angstrom": 1.338}
{"bond": "C3=O4", "length_angstrom": 1.210}
{"bond": "C3-C5", "length_angstrom": 1.510}
{"bond": "C5-C6", "length_angstrom": 1.527}
{"bond": "C5-C7", "length_angstrom": 1.522}
{"bond": "C7-O8", "length_angstrom": 1.411}

{"angle": "C1-O2-C3", "value_degrees": 114.7}
{"angle": "O2-C3-O4", "value_degrees": 122.9}
{"angle": "O2-C3-C5", "value_degrees": 112.1}
{"angle": "O4-C3-C5", "value_degrees": 125.0}
{"angle": "C3-C5-C6", "value_degrees": 111.1}
{"angle": "C3-C5-C7", "value_degrees": 110.0}
{"angle": "C6-C5-C7", "value_degrees": 111.2}
{"angle": "C5-C7-O8", "value_degrees": 113.1}

CO[C@@](O)(CCl)Cc1ccc(Cl)cc1:

{"bond": "C1-O2", "length_angstrom": 1.419}
{"bond": "O2-C3", "length_angstrom": 1.400}
{"bond": "C3-O4", "length_angstrom": 1.407}
{"bond": "C3-C5", "length_angstrom": 1.526}
{"bond": "C5-Cl6", "length_angstrom": 1.775}
{"bond": "C3-C7", "length_angstrom": 1.531}
{"bond": "C7-C8", "length_angstrom": 1.503}
{"bond": "C8:C9", "length_angstrom": 1.397}
{"bond": "C9:C10", "length_angstrom": 1.388}
{"bond": "C10:C11", "length_angstrom": 1.390}
{"bond": "C11-Cl12", "length_angstrom": 1.731}
{"bond": "C11:C13", "length_angstrom": 1.386}
{"bond": "C13:C14", "length_angstrom": 1.392}
{"bond": "C14:C8", "length_angstrom": 1.395}

{"angle": "C1-O2-C3", "value_degrees": 115.6}
{"angle": "O2-C3-O4", "value_degrees": 111.6}
{"angle": "O2-C3-C5", "value_degrees": 113.3}
{"angle": "O2-C3-C7", "value_degrees": 105.6}
{"angle": "O4-C3-C5", "value_degrees": 102.7}
{"angle": "O4-C3-C7", "value_degrees": 111.7}
{"angle": "C5-C3-C7", "value_degrees": 112.1}
{"angle": "C3-C5-Cl6", "value_degrees": 112.2}
{"angle": "C3-C7-C8", "value_degrees": 112.1}
{"angle": "C7-C8-C9", "value_degrees": 121.1}
{"angle": "C7-C8-C14", "value_degrees": 120.4}
{"angle": "C9-C8-C14", "value_degrees": 118.5}
{"angle": "C8-C9-C10", "value_degrees": 121.0}
{"angle": "C9-C10-C11", "value_degrees": 119.3}

CSCS(=O)(=O)NCC1CC1:

{"bond": "C1-S2", "length_angstrom": 1.803}
{"bond": "S2-C3", "length_angstrom": 1.792}
{"bond": "C3-S4", "length_angstrom": 1.790}
{"bond": "S4=O5", "length_angstrom": 1.427}
{"bond": "S4=O6", "length_angstrom": 1.428}
{"bond": "S4-N7", "length_angstrom": 1.625}
{"bond": "N7-C8", "length_angstrom": 1.465}
{"bond": "C8-C9", "length_angstrom": 1.498}
{"bond": "C9-C10", "length_angstrom": 1.499}
{"bond": "C10-C11", "length_angstrom": 1.504}
{"bond": "C11-C9", "length_angstrom": 1.504}

{"angle": "C1-S2-C3", "value_degrees": 100.8}
{"angle": "S2-C3-S4", "value_degrees": 114.4}
{"angle": "C3-S4-O5", "value_degrees": 106.1}
{"angle": "C3-S4-O6", "value_degrees": 107.6}
{"angle": "C3-S4-N7", "value_degrees": 106.3}
{"angle": "O5-S4-O6", "value_degrees": 121.6}
{"angle": "O5-S4-N7", "value_degrees": 107.8}
{"angle": "O6-S4-N7", "value_degrees": 106.6}
{"angle": "S4-N7-C8", "value_degrees": 119.1}
{"angle": "N7-C8-C9", "value_degrees": 109.3}
{"angle": "C8-C9-C10", "value_degrees": 118.7}
{"angle": "C8-C9-C11", "value_degrees": 118.3}
{"angle": "C10-C9-C11", "value_degrees": 60.1}
{"angle": "C9-C10-C11", "value_degrees": 60.1}